Distorted molecules, calculated forces (eV/Å, ±0.009) and positions (Å). Atoms in the order of the SMILES, hydrogens last

C=C(C)C[C@H](C(=O)O)C1CCC1

Energy above the relaxed shape: 5.007 eV

28
forces, positions
C 2.849 7.524 1.568 -2.321 -2.569 -0.078
C -0.764 1.857 -1.657 -2.075 -1.326 -0.537
C 1.187 -7.170 -2.220 -2.499 -0.825 -1.928
C -1.057 -2.783 1.098 -1.333 -0.160 0.123
C -0.154 3.456 2.260 0.054 -0.013 -0.460
C 0.005 2.055 -4.463 0.968 -1.167 -0.146
O 0.526 -1.835 2.630 1.104 -1.712 0.867
O 0.225 -1.040 1.249 1.680 -1.409 -1.337
C 6.920 -5.637 4.273 0.575 1.324 0.216
C -2.816 5.126 -1.049 2.202 1.598 0.150
C -3.911 -5.284 -5.176 2.219 2.275 1.622
C -6.983 8.136 -2.214 1.094 1.279 1.913
H 1.202 -0.805 3.235 -1.914 -2.824 0.804
H -3.361 -5.639 -4.690 -2.661 -3.266 -0.596
H 1.360 3.019 0.984 -3.105 -1.841 -2.418
H -1.786 2.402 0.306 -3.085 -0.007 -2.058
H -0.990 -0.039 1.188 -1.614 -0.729 -2.649
H 0.569 -0.030 -0.613 -1.983 0.724 0.195
H 0.464 0.336 0.489 -1.231 -0.500 1.148
H -0.345 -0.546 -1.488 0.117 0.295 -1.466
H -0.690 0.860 0.165 2.284 -2.183 -1.223
H -2.699 3.625 -1.110 0.192 2.213 0.038
H 0.279 -0.594 0.871 2.374 2.325 -0.702
H 1.689 -2.624 0.088 2.784 0.795 -0.055
H -1.223 3.491 -0.122 1.992 3.246 1.640
H 5.734 -1.135 3.710 2.929 2.048 2.214
H 2.172 -1.148 -0.915 0.164 1.739 2.541
H 1.599 -5.580 1.606 1.202 0.359 2.169

N#C[C@H]1CC[C@H]1CF

Energy above the relaxed shape: 0.914 eV

16
forces, positions
N 0.305 0.760 -0.404 -1.097 -2.233 1.899
C -2.072 -3.035 1.858 -0.407 -1.425 1.418
C -0.010 3.751 -0.806 0.506 -0.580 0.839
C 3.920 -2.234 0.238 0.998 -0.819 -0.567
C 3.463 -0.004 -2.006 0.863 0.676 -0.854
C -2.169 1.097 0.802 -0.075 0.808 0.263
C 2.428 0.829 -0.672 -1.557 0.656 -0.189
F 0.159 -0.210 0.360 -1.939 1.749 -0.963
H 0.789 -0.333 0.444 1.251 -0.245 1.526
H -0.466 0.463 -0.323 0.416 -1.568 -1.092
H -2.188 1.281 -0.299 2.090 -1.315 -0.544
H -0.496 0.471 -0.186 0.578 0.886 -1.872
H -1.889 -0.971 0.021 1.892 1.216 -0.711
H 0.015 -1.009 0.116 -0.002 1.772 0.821
H -1.430 -0.098 1.252 -2.132 0.603 0.675
H -0.361 -0.759 -0.395 -1.640 -0.210 -0.804

CC(=O)C[C@H](C)OC(=O)CCN

Energy above the relaxed shape: 7.401 eV

27
forces, positions
C 2.677 0.085 -5.787 3.682 0.149 -1.201
C -1.979 0.924 4.128 2.384 0.649 -1.751
O 0.805 -0.906 0.390 2.074 1.175 -2.784
C 7.382 0.948 -2.404 1.215 0.623 -0.273
C -7.226 3.735 2.000 0.118 1.116 -0.901
C 0.064 -4.260 10.748 -0.126 2.688 -1.095
O -1.662 -1.383 -3.147 -0.957 0.862 0.244
C 2.128 9.070 9.374 -1.601 -0.453 0.149
O 3.759 -8.359 -7.972 -1.136 -1.337 -0.321
C -4.921 1.804 0.388 -2.201 -0.642 1.502
C 0.404 3.383 0.522 -2.674 -2.111 1.663
N 1.409 5.714 -0.832 -1.552 -2.914 1.984
H -0.412 0.883 1.204 4.167 0.587 -0.375
H -0.410 0.424 -0.160 3.779 -0.945 -1.120
H -0.955 -1.353 2.415 4.375 0.513 -2.168
H -0.690 -0.006 -0.111 1.811 1.241 0.415
H -0.680 -2.023 0.642 1.377 -0.379 -0.080
H -0.405 -1.116 -0.795 -0.181 0.680 -1.811
H 6.453 3.277 -6.828 0.508 2.889 -1.721
H -4.461 0.665 -1.312 -1.057 2.964 -1.237
H -0.126 -1.137 -2.696 0.110 3.194 -0.005
H 0.811 -1.105 2.117 -3.141 0.017 1.140
H -0.202 -0.417 -2.468 -1.782 -0.219 2.503
H 0.253 -0.778 0.815 -3.482 -2.027 2.377
H -0.879 -0.964 -1.915 -3.152 -2.310 0.764
H 0.530 -0.430 -0.764 -0.933 -2.975 1.221
H -1.667 -6.674 2.449 -1.852 -3.692 2.313

C=C[C@H](S)OC/C=C\CCO

Energy above the relaxed shape: 2.088 eV

25
forces, positions
C 0.057 0.062 0.046 0.946 2.420 1.924
C 0.057 -0.016 -0.653 0.018 1.661 2.500
C 1.327 -0.006 -0.459 -0.902 0.745 1.761
S -0.057 0.806 -0.855 -0.719 -0.973 2.383
O 1.765 1.436 7.920 -0.600 0.889 -0.031
C -2.126 -1.241 -3.738 -1.673 0.237 -0.426
C -1.361 -1.031 -1.815 -1.187 0.260 -1.840
C -0.029 -0.014 -0.173 -0.340 -0.641 -2.349
C -0.005 -0.012 0.014 0.269 -1.806 -1.630
C -0.051 -0.002 -0.006 1.708 -1.514 -1.205
O 0.138 -0.072 0.135 1.787 -0.623 -0.110
H -0.011 -0.035 -0.016 1.082 2.433 0.854
H -0.020 -0.002 -0.012 1.593 3.043 2.525
H -0.039 -0.012 0.026 -0.105 1.651 3.575
H 0.045 0.059 -0.835 -1.946 0.990 1.991
H 0.079 -0.027 0.047 0.580 -1.056 2.063
H 0.286 -0.038 0.321 -1.835 -0.783 -0.075
H -0.102 0.072 0.123 -2.608 0.793 -0.319
H 0.015 0.036 0.012 -1.506 1.086 -2.462
H 0.123 0.077 0.047 -0.011 -0.500 -3.373
H -0.002 -0.021 0.008 0.279 -2.671 -2.296
H -0.001 -0.017 -0.009 -0.303 -2.077 -0.741
H 0.001 0.009 -0.004 2.270 -1.124 -2.060
H 0.016 -0.026 0.009 2.189 -2.437 -0.885
H -0.107 0.015 -0.136 1.082 0.032 -0.181

C/N=C(/CC(=O)O)Cc1ccc(Cl)cc1

Energy above the relaxed shape: 0.681 eV

27
forces, positions
C 0.012 0.004 0.010 2.321 1.731 -0.841
N 0.066 0.017 0.013 1.299 1.941 0.176
C -0.106 -0.014 -0.022 0.131 1.454 0.037
C -0.016 -0.012 0.008 -0.914 1.683 1.098
C -0.030 -0.003 0.021 -0.539 2.300 2.443
O 0.012 -0.003 -0.011 -1.354 2.345 3.326
O 0.025 0.006 -0.013 0.688 2.788 2.579
C -0.166 0.080 -0.133 -0.342 0.627 -1.134
C 2.044 0.233 1.249 -0.447 -0.841 -0.785
C -8.533 -6.056 -4.004 0.624 -1.397 0.043
C 1.252 2.117 0.256 0.442 -2.822 0.290
C 0.101 0.419 -0.037 -0.627 -3.559 -0.203
Cl 0.033 0.038 0.013 -0.738 -5.247 0.157
C 0.000 -0.021 -0.004 -1.612 -2.958 -0.974
C 0.396 -0.118 0.275 -1.515 -1.601 -1.258
H 0.001 0.005 -0.002 2.128 2.360 -1.710
H -0.013 -0.002 0.001 3.284 2.014 -0.427
H 0.002 -0.005 -0.016 2.376 0.693 -1.169
H 0.009 0.020 -0.007 -1.412 0.736 1.317
H 0.012 -0.004 0.000 -1.693 2.324 0.676
H -0.004 0.003 0.007 1.177 2.618 1.734
H -0.007 -0.001 -0.004 0.323 0.763 -1.986
H -0.020 0.061 -0.021 -1.326 0.989 -1.434
H 4.960 3.418 2.387 1.353 -0.894 0.392
H -0.062 -0.228 0.021 1.194 -3.305 0.896
H -0.015 -0.006 -0.005 -2.441 -3.544 -1.341
H 0.045 0.051 0.018 -2.283 -1.130 -1.856

CC#C[C@H]1N[C@@H]1[C@H]1CO1

Energy above the relaxed shape: 9.421 eV

18
forces, positions
C -9.695 -4.953 -2.583 -1.761 -0.912 -3.329
C 10.175 0.024 11.396 -1.223 -0.911 -2.166
C -5.311 -0.439 -3.798 -0.237 -0.889 -1.302
C -1.568 10.214 -3.835 0.551 -0.868 -0.134
N 0.147 -0.335 -0.528 1.792 0.176 -0.176
C -6.118 0.595 0.488 0.752 0.480 0.689
C -0.821 2.998 4.230 0.849 0.240 2.153
C -19.849 -7.882 -34.354 0.730 1.453 3.240
O 4.134 0.155 -1.873 -0.458 0.447 3.170
H 3.538 2.717 -5.738 -1.409 -0.632 -4.160
H 1.530 1.241 0.993 -2.254 -1.957 -3.675
H -0.508 1.116 -0.278 -2.764 -0.522 -3.228
H 3.333 -7.929 4.276 0.943 -1.561 0.316
H 0.103 -0.352 -0.225 1.685 0.797 -0.974
H 3.067 -2.005 0.320 -0.203 1.287 0.459
H -0.303 0.014 0.374 1.475 -0.604 2.421
H 17.350 4.304 30.727 1.089 1.559 3.879
H 0.799 0.516 0.406 0.273 2.273 2.696